Computed conformers (gas phase, atoms numbered as in the SMILES, hydrogens last, machine-learned potential, ±0.4 kJ/mol)

**C=C[C@H](Cl)S/C=C/Br**

conformer: shape | ΔE (kJ/mol)
1: C1-C2-C3-Cl4 -119°; C2-C3-S5-C6 -179°; C3-S5-C6-C7 131° | 0.00
2: C1-C2-C3-Cl4 -118°; C2-C3-S5-C6 61°; C3-S5-C6-C7 -131° | 0.59
3: C1-C2-C3-Cl4 6°; C2-C3-S5-C6 59°; C3-S5-C6-C7 -178° | 3.09
4: C1-C2-C3-Cl4 9°; C2-C3-S5-C6 -166°; C3-S5-C6-C7 -179° | 5.52
5: C1-C2-C3-Cl4 -125°; C2-C3-S5-C6 -64°; C3-S5-C6-C7 174° | 6.51

**C=C[C@H](Cl)S/C=C\Br**

1: C1-C2-C3-Cl4 5°; C2-C3-S5-C6 60°; C3-S5-C6-C7 -176° | 0.00
2: C1-C2-C3-Cl4 -118°; C2-C3-S5-C6 -178°; C3-S5-C6-C7 175° | 1.44
3: C1-C2-C3-Cl4 134°; C2-C3-S5-C6 64°; C3-S5-C6-C7 -171° | 2.23
4: C1-C2-C3-Cl4 -115°; C2-C3-S5-C6 64°; C3-S5-C6-C7 -167° | 3.25
5: C1-C2-C3-Cl4 -123°; C2-C3-S5-C6 -63°; C3-S5-C6-C7 -172° | 3.54